# Conformers, computed (isolated molecules, atoms numbered as in the SMILES, hydrogens last, from a machine-learned potential, ±0.4 kJ/mol)

## CC(C)(C)[C@H]1CCCCN1

conformer	shape	energy above the lowest (kJ/mol)
1	C1-C2-C5-C6 -179°; C2 on C5 equatorial	0.0
2	C1-C2-C5-C6 51°; C2 on C5 equatorial	3.2
3	C1-C2-C5-C6 66°	24.0
4	C1-C2-C5-C6 54°	25.7
5	C1-C2-C5-C6 -56°	29.6

## C=CC[C@H]1C=C1c1ccc(N)cc1

conformer	shape	energy above the lowest (kJ/mol)
1	C1-C2-C3-C4 117°; C2-C3-C4-C5 -156°; C5-C6-C7-C8 -2°; C9-C10-N11-H23 -157°	0.0
2	C1-C2-C3-C4 -113°; C2-C3-C4-C5 -150°; C5-C6-C7-C8 5°; C9-C10-N11-H23 -26°	0.4
3	C1-C2-C3-C4 118°; C2-C3-C4-C5 87°; C5-C6-C7-C8 -179°; C9-C10-N11-H23 25°	1.2
4	C1-C2-C3-C4 121°; C2-C3-C4-C5 -35°; C5-C6-C7-C8 178°; C9-C10-N11-H23 157°	2.0
5	C1-C2-C3-C4 -117°; C2-C3-C4-C5 -30°; C5-C6-C7-C8 176°; C9-C10-N11-H23 -157°	2.8

## CCC#CCc1ccccc1

conformer	shape	energy above the lowest (kJ/mol)
1	C4-C5-C6-C7 -90°	0.0
2	C4-C5-C6-C7 91°	0.2

## CC(=O)CC/C=C/C(F)F

conformer	shape	energy above the lowest (kJ/mol)
1	C1-C2-C4-C5 170°; C2-C4-C5-C6 -67°; C4-C5-C6-C7 -112°; C6-C7-C8-F9 123°	0.0
2	C1-C2-C4-C5 -176°; C2-C4-C5-C6 -178°; C4-C5-C6-C7 -115°; C6-C7-C8-F9 -119°	2.5

## CC(=O)CC/C=C\C(F)F

conformer	shape	energy above the lowest (kJ/mol)
1	C1-C2-C4-C5 163°; C2-C4-C5-C6 -75°; C4-C5-C6-C7 112°; C6-C7-C8-F9 -138°	0.0
2	C1-C2-C4-C5 172°; C2-C4-C5-C6 -67°; C4-C5-C6-C7 -96°; C6-C7-C8-F9 -158°	3.3
3	C1-C2-C4-C5 -179°; C2-C4-C5-C6 178°; C4-C5-C6-C7 115°; C6-C7-C8-F9 -113°	4.3

## CS[C@H]1S[C@H](N(C)C)CC[C@H]1NC(=O)[C@H]1CC[C@H]2CCC[C@@H]2C1

conformer	shape	energy above the lowest (kJ/mol)
1	C1-S2-C3-S4 71°; S4-C5-N6-C7 67°; C10-C11-N12-C13 -166°; C11-N12-C13-O14 14°; N12-C13-C15-C16 69°; S2 on C3 axial; N6 on C5 equatorial; N12 on C11 equatorial; C13 on C15 axial; C19 on C18 equatorial; C21 on C22 equatorial	0.0
2	C1-S2-C3-S4 -29°; S4-C5-N6-C7 69°; C10-C11-N12-C13 -157°; C11-N12-C13-O14 5°; N12-C13-C15-C16 18°; S2 on C3 axial; N6 on C5 equatorial; N12 on C11 equatorial; C13 on C15 axial; C19 on C18 equatorial; C21 on C22 equatorial	15.7
3	C1-S2-C3-S4 70°; S4-C5-N6-C7 66°; C10-C11-N12-C13 -81°; C11-N12-C13-O14 -4°; N12-C13-C15-C16 110°	21.0
4	C1-S2-C3-S4 72°; S4-C5-N6-C7 66°; C10-C11-N12-C13 -121°; C11-N12-C13-O14 7°; N12-C13-C15-C16 101°	22.7
5	C1-S2-C3-S4 132°; S4-C5-N6-C7 67°; C10-C11-N12-C13 -141°; C11-N12-C13-O14 -162°; N12-C13-C15-C16 154°; S2 on C3 axial; N6 on C5 equatorial; N12 on C11 equatorial; C13 on C15 axial; C19 on C18 equatorial; C21 on C22 equatorial	24.2